# Conformers (computed, isolated molecules, atoms numbered as in the SMILES, hydrogens last, from a machine-learned potential, ±0.004 eV)

## CC(=O)NCN(C)/C=C\c1ccco1

| conformer | shape | ΔE (eV) |
| --- | --- | --- |
| 1 | C1-C2-N4-C5 177°; C2-N4-C5-N6 -93°; N4-C5-N6-C7 69°; C5-N6-C8-C9 1°; C8-C9-C10-C11 -159° | 0.000 |
| 2 | C1-C2-N4-C5 178°; C2-N4-C5-N6 -85°; N4-C5-N6-C7 93°; C5-N6-C8-C9 -16°; C8-C9-C10-C11 -54° | 0.013 |
| 3 | C1-C2-N4-C5 -175°; C2-N4-C5-N6 97°; N4-C5-N6-C7 -72°; C5-N6-C8-C9 -149°; C8-C9-C10-C11 -138° | 0.065 |
| 4 | C1-C2-N4-C5 -171°; C2-N4-C5-N6 95°; N4-C5-N6-C7 -72°; C5-N6-C8-C9 -147°; C8-C9-C10-C11 -138° | 0.066 |
| 5 | C1-C2-N4-C5 172°; C2-N4-C5-N6 -101°; N4-C5-N6-C7 -167°; C5-N6-C8-C9 -164°; C8-C9-C10-C11 9° | 0.071 |

## CC(=O)NCN(C)/C=C/c1ccncc1

| conformer | shape | ΔE (eV) |
| --- | --- | --- |
| 1 | C1-C2-N4-C5 -179°; C2-N4-C5-N6 95°; N4-C5-N6-C7 -68°; C5-N6-C8-C9 -152°; C8-C9-C10-C11 -168° | 0.000 |
| 2 | C1-C2-N4-C5 -173°; C2-N4-C5-N6 93°; N4-C5-N6-C7 -69°; C5-N6-C8-C9 -151°; C8-C9-C10-C11 16° | 0.001 |
| 3 | C1-C2-N4-C5 174°; C2-N4-C5-N6 -94°; N4-C5-N6-C7 68°; C5-N6-C8-C9 151°; C8-C9-C10-C11 -16° | 0.003 |
| 4 | C1-C2-N4-C5 174°; C2-N4-C5-N6 -93°; N4-C5-N6-C7 69°; C5-N6-C8-C9 151°; C8-C9-C10-C11 -13° | 0.004 |
| 5 | C1-C2-N4-C5 -174°; C2-N4-C5-N6 94°; N4-C5-N6-C7 -74°; C5-N6-C8-C9 9°; C8-C9-C10-C11 173° | 0.039 |

## CC(=O)O/C=C\N(C)CC(C)C

| conformer | shape | ΔE (eV) |
| --- | --- | --- |
| 1 | C1-C2-O4-C5 180°; C2-O4-C5-C6 -177°; C5-C6-N7-C8 8°; C6-N7-C9-C10 -90°; N7-C9-C10-C11 -178° | 0.000 |
| 2 | C1-C2-O4-C5 180°; C2-O4-C5-C6 178°; C5-C6-N7-C8 159°; C6-N7-C9-C10 -90°; N7-C9-C10-C11 171° | 0.006 |
| 3 | C1-C2-O4-C5 -180°; C2-O4-C5-C6 176°; C5-C6-N7-C8 -4°; C6-N7-C9-C10 91°; N7-C9-C10-C11 -58° | 0.011 |
| 4 | C1-C2-O4-C5 179°; C2-O4-C5-C6 177°; C5-C6-N7-C8 -165°; C6-N7-C9-C10 -93°; N7-C9-C10-C11 -179° | 0.021 |
| 5 | C1-C2-O4-C5 -180°; C2-O4-C5-C6 -180°; C5-C6-N7-C8 25°; C6-N7-C9-C10 106°; N7-C9-C10-C11 -63° | 0.066 |

## CC(=O)O/C=C/N(C)CC(F)(F)F

| conformer | shape | ΔE (eV) |
| --- | --- | --- |
| 1 | C1-C2-O4-C5 178°; C2-O4-C5-C6 179°; C5-C6-N7-C8 -5°; C6-N7-C9-C10 77°; N7-C9-C10-F11 -179° | 0.000 |
| 2 | C1-C2-O4-C5 178°; C2-O4-C5-C6 172°; C5-C6-N7-C8 -155°; C6-N7-C9-C10 -87°; N7-C9-C10-F11 -65° | 0.087 |
| 3 | C1-C2-O4-C5 179°; C2-O4-C5-C6 177°; C5-C6-N7-C8 -140°; C6-N7-C9-C10 167°; N7-C9-C10-F11 -46° | 0.102 |
| 4 | C1-C2-O4-C5 -179°; C2-O4-C5-C6 -1°; C5-C6-N7-C8 3°; C6-N7-C9-C10 -79°; N7-C9-C10-F11 59° | 0.130 |

## CC(=O)O/C=C\N(C)CC(F)(F)F

| conformer | shape | ΔE (eV) |
| --- | --- | --- |
| 1 | C1-C2-O4-C5 -177°; C2-O4-C5-C6 167°; C5-C6-N7-C8 -161°; C6-N7-C9-C10 -84°; N7-C9-C10-F11 -69° | 0.000 |
| 2 | C1-C2-O4-C5 179°; C2-O4-C5-C6 -178°; C5-C6-N7-C8 5°; C6-N7-C9-C10 -80°; N7-C9-C10-F11 60° | 0.011 |
| 3 | C1-C2-O4-C5 -180°; C2-O4-C5-C6 -178°; C5-C6-N7-C8 3°; C6-N7-C9-C10 -79°; N7-C9-C10-F11 60° | 0.011 |
| 4 | C1-C2-O4-C5 -179°; C2-O4-C5-C6 -177°; C5-C6-N7-C8 6°; C6-N7-C9-C10 -80°; N7-C9-C10-F11 60° | 0.011 |
| 5 | C1-C2-O4-C5 -180°; C2-O4-C5-C6 170°; C5-C6-N7-C8 176°; C6-N7-C9-C10 -121°; N7-C9-C10-F11 -60° | 0.014 |

## CC(=O)O/C=C/N(C)CCO

| conformer | shape | ΔE (eV) |
| --- | --- | --- |
| 1 | C1-C2-O4-C5 179°; C2-O4-C5-C6 177°; C5-C6-N7-C8 -7°; C6-N7-C9-C10 -148°; N7-C9-C10-O11 56° | 0.000 |
| 2 | C1-C2-O4-C5 179°; C2-O4-C5-C6 177°; C5-C6-N7-C8 -8°; C6-N7-C9-C10 -72°; N7-C9-C10-O11 -55° | 0.028 |
| 3 | C1-C2-O4-C5 179°; C2-O4-C5-C6 176°; C5-C6-N7-C8 -141°; C6-N7-C9-C10 83°; N7-C9-C10-O11 59° | 0.045 |
| 4 | C1-C2-O4-C5 -179°; C2-O4-C5-C6 -177°; C5-C6-N7-C8 6°; C6-N7-C9-C10 -73°; N7-C9-C10-O11 179° | 0.102 |
| 5 | C1-C2-O4-C5 -179°; C2-O4-C5-C6 -178°; C5-C6-N7-C8 8°; C6-N7-C9-C10 -75°; N7-C9-C10-O11 70° | 0.106 |